Tautomeric equilibria (calculated, isolated molecules, 298.15 K, ±2 kJ/mol)

tautomer A: tautomer B; ΔH (A to B) (kJ/mol); ΔG (A to B) (kJ/mol); B at equilibrium (%)
- CC(O)=CS(=O)(=O)NCC(C)(C)C: CC(=O)CS(=O)(=O)NCC(C)(C)C; -19; -21; >99
- C=C(O)CS(=O)(=O)NCC(C)(C)C: CC(=O)CS(=O)(=O)NCC(C)(C)C; -41; -44; >99
- C=C(O)Oc1nc(O)cs1: CC(=O)Oc1nc(O)cs1; -94; -98; >99
- CC(=O)OC1=NC(=O)CS1: CC(=O)Oc1nc(O)cs1; 10; 11; 1
- C=C(O)OC1=NC(=O)CS1: CC(=O)Oc1nc(O)cs1; -63; -67; >99
- ON=c1cccc[nH]1: ONc1ccccn1; -32; -31; >99
- O=CC1C=C(O)N(C2CC2)CC1: O=CC1CCN(C2CC2)C(=O)C1; -84; -86; >99
- OC=C1C=C(O)N(C2CC2)CC1: O=CC1CCN(C2CC2)C(=O)C1; -100; -102; >99
- O=C1CC(=CO)CCN1C1CC1: O=CC1CCN(C2CC2)C(=O)C1; -30; -31; >99
- C=C(C)C(=CO)c1ccccc1: C=C(C)C(C=O)c1ccccc1; -2; -4; 84
- N=C(O)CC(=O)OO[N+](=O)[O-]: NC(=O)CC(=O)OO[N+](=O)[O-]; -58; -60; >99
- NC(=O)C=C(O)OO[N+](=O)[O-]: NC(=O)CC(=O)OO[N+](=O)[O-]; -42; -43; >99
- NC(O)=CC(=O)OO[N+](=O)[O-]: NC(=O)CC(=O)OO[N+](=O)[O-]; -22; -24; >99
- N=C(O)C=C(O)OO[N+](=O)[O-]: NC(=O)CC(=O)OO[N+](=O)[O-]; -102; -106; >99
- CC(=O)OC1=C2C=CC(C(=O)O)C=C2N=C1: CC(=O)Oc1c[nH]c2cc(C(=O)O)ccc12; -150; -148; >99
- CC(=O)OC1=c2ccc(=C(O)O)cc2N=C1: CC(=O)Oc1c[nH]c2cc(C(=O)O)ccc12; -178; -177; >99
- C=C(O)OC1=C2C=CC(C(=O)O)C=C2N=C1: CC(=O)Oc1c[nH]c2cc(C(=O)O)ccc12; -256; -256; >99
- C=C(O)Oc1c[nH]c2cc(C(=O)O)ccc12: CC(=O)Oc1c[nH]c2cc(C(=O)O)ccc12; -117; -118; >99
- CC(=O)CC(C)C=S: CC(=O)CC(C)=CS; -8; -10; 98
- CC(O)=CC(C)C=S: CC(=O)CC(C)=CS; -46; -51; >99
- CC(O)=CC(C)=CS: CC(=O)CC(C)=CS; -25; -29; >99
- C=C(O)CC(C)C=S: CC(=O)CC(C)=CS; -61; -65; >99
- NCC(N=C(O)c1ccccc1)[N+](=O)[O-]: NCC(NC(=O)c1ccccc1)[N+](=O)[O-]; -55; -56; >99
- NCC(N=C(O)c1ccccc1)=[N+]([O-])O: NCC(NC(=O)c1ccccc1)[N+](=O)[O-]; -74; -80; >99
- NCC(NC(=O)c1ccccc1)=[N+]([O-])O: NCC(NC(=O)c1ccccc1)[N+](=O)[O-]; -57; -57; >99
- CCC=C(O)N(C)CC1CC1: CCCC(=O)N(C)CC1CC1; -103; -104; >99
- CC(O)=C1CCOCC1: CC(=O)C1CCOCC1; -46; -46; >99
- C=C(O)C1CCOCC1: CC(=O)C1CCOCC1; -46; -49; >99
- CC#CC(O)=CC=O: CC#CC(=O)CC=O; 20; 13; <1
- CC#CC(=O)C=CO: CC#CC(=O)CC=O; 21; 15; <1